Acidities of CC(=O)Oc1ccnc(C(C)=O)c1, computed (gas phase, 298.15 K, from a machine-learned potential, ±2 kJ/mol)

| ion formed | atom | deprotonation enthalpy (kJ/mol) |
| --- | --- | --- |
| [CH2-]C(=O)Oc1ccnc(C(C)=O)c1 | C | 1471.3 |
| [CH2-]C(=O)c1cc(OC(C)=O)ccn1 | C | 1502.6 |